Conformers (computed, isolated molecules, atoms numbered as in the SMILES, hydrogens last, ±0.4 kJ/mol)

O=C(O)c1ccsn1

conformer: shape | ΔE (kJ/mol)
- 1: O1-C2-O3-H9 180°; O1-C2-C4-C5 0°; hydrogen bond O3-H···N8 2.09 Å | 0.0
- 2: O1-C2-O3-H9 0°; O1-C2-C4-C5 0° | 6.1
- 3: O1-C2-O3-H9 0°; O1-C2-C4-C5 180° | 11.1

O=C(O)c1cn([C@@H](O)c2ncno2)cn1

- 1: O1-C2-O3-H16 -180°; O1-C2-C4-C5 0°; C5-N6-C7-O8 -74°; N6-C7-O8-H19 93°; N6-C7-C9-N10 -102°; hydrogen bond O3-H···N15 2.10 Å; hydrogen bond O8-H···N10 2.27 Å | 0.0
- 2: O1-C2-O3-H16 -180°; O1-C2-C4-C5 0°; C5-N6-C7-O8 147°; N6-C7-O8-H19 114°; N6-C7-C9-N10 -114°; hydrogen bond O3-H···N15 2.10 Å; hydrogen bond O8-H···N10 2.14 Å | 3.8
- 3: O1-C2-O3-H16 0°; O1-C2-C4-C5 -1°; C5-N6-C7-O8 -72°; N6-C7-O8-H19 93°; N6-C7-C9-N10 -101°; hydrogen bond O8-H···N10 2.27 Å | 7.8
- 4: O1-C2-O3-H16 180°; O1-C2-C4-C5 0°; C5-N6-C7-O8 131°; N6-C7-O8-H19 -65°; N6-C7-C9-N10 108°; hydrogen bond O3-H···N15 2.11 Å | 9.3

O=C(O)c1cn[nH]c1NCc1ccc(S)nc1

- 1: O1-C2-O3-H18 0°; O1-C2-C4-C5 177°; N7-C8-N9-C10 -27°; C8-N9-C10-C11 72°; N9-C10-C11-C12 41°; hydrogen bond N9-H···O1 2.12 Å | 0.0
- 2: O1-C2-O3-H18 0°; O1-C2-C4-C5 178°; N7-C8-N9-C10 -25°; C8-N9-C10-C11 72°; N9-C10-C11-C12 -141°; hydrogen bond N9-H···O1 2.11 Å | 2.9
- 3: O1-C2-O3-H18 0°; O1-C2-C4-C5 -177°; N7-C8-N9-C10 21°; C8-N9-C10-C11 -176°; N9-C10-C11-C12 61°; hydrogen bond N9-H···O1 2.15 Å | 6.9
- 4: O1-C2-O3-H18 0°; O1-C2-C4-C5 -2°; N7-C8-N9-C10 -30°; C8-N9-C10-C11 74°; N9-C10-C11-C12 -139° | 13.4

O=C(O)c1cnc(/C=N/O)c(CO)n1

- 1: O1-C2-O3-H15 -180°; O1-C2-C4-C5 0°; N6-C7-C8-N9 165°; C8-N9-O10-H18 179°; C7-C11-C12-O13 72°; hydrogen bond O3-H···N14 2.02 Å; hydrogen bond O13-H···N9 2.03 Å | 0.0
- 2: O1-C2-O3-H15 0°; O1-C2-C4-C5 0°; N6-C7-C8-N9 -179°; C8-N9-O10-H18 -180°; C7-C11-C12-O13 -180°; hydrogen bond O13-H···N14 1.97 Å | 5.3
- 3: O1-C2-O3-H15 180°; O1-C2-C4-C5 -1°; N6-C7-C8-N9 178°; C8-N9-O10-H18 180°; C7-C11-C12-O13 -178°; hydrogen bond O3-H···N14 2.08 Å; hydrogen bond O13-H···N14 2.03 Å | 5.5
- 4: O1-C2-O3-H15 0°; O1-C2-C4-C5 -179°; N6-C7-C8-N9 -180°; C8-N9-O10-H18 180°; C7-C11-C12-O13 180°; hydrogen bond O13-H···N14 1.98 Å | 8.7

O=C(O)c1cnc(COCc2csc(C(F)(F)F)c2)nn1

- 1: O1-C2-O3-H22 180°; O1-C2-C4-C5 1°; N6-C7-C8-O9 119°; C7-C8-O9-C10 -83°; C8-O9-C10-C11 67°; hydrogen bond O3-H···N21 2.04 Å | 0.0
- 2: O1-C2-O3-H22 -180°; O1-C2-C4-C5 -1°; N6-C7-C8-O9 82°; C7-C8-O9-C10 -77°; C8-O9-C10-C11 -62°; hydrogen bond O3-H···N21 2.04 Å | 8.4
- 3: O1-C2-O3-H22 180°; O1-C2-C4-C5 0°; N6-C7-C8-O9 68°; C7-C8-O9-C10 -175°; C8-O9-C10-C11 67°; hydrogen bond O3-H···N21 2.04 Å | 9.6
- 4: O1-C2-O3-H22 180°; O1-C2-C4-C5 -1°; N6-C7-C8-O9 84°; C7-C8-O9-C10 74°; C8-O9-C10-C11 62°; hydrogen bond O3-H···N21 2.04 Å | 9.6
- 5: O1-C2-O3-H22 180°; O1-C2-C4-C5 0°; N6-C7-C8-O9 88°; C7-C8-O9-C10 -179°; C8-O9-C10-C11 -66°; hydrogen bond O3-H···N21 2.04 Å | 10.9

O=C(O)c1cnc(Cl)nc1OC(F)(F)F

- 1: O1-C2-O3-H16 0°; O1-C2-C4-C5 -2°; N9-C10-O11-C12 0°; C10-O11-C12-F13 61° | 0.0
- 2: O1-C2-O3-H16 0°; O1-C2-C4-C5 179°; N9-C10-O11-C12 1°; C10-O11-C12-F13 61° | 1.3
- 3: O1-C2-O3-H16 180°; O1-C2-C4-C5 0°; N9-C10-O11-C12 0°; C10-O11-C12-F13 180° | 7.7